Bond dissociation enthalpies of O=[N+]([O-])COc1cccc(O)c1 (calculated, gas phase, 298.15 K, ±0.02 eV):

bond	radicals formed	bond dissociation enthalpy (eV)
C-N	O=[N+][O-] + [CH2]Oc1cccc(O)c1	2.496
C-O	[CH2][N+](=O)[O-] + [O]c1cccc(O)c1	2.815
O-H	[O]c1cccc(OC[N+](=O)[O-])c1 + hydrogen atom ([H])	3.811
C-H	O=[N+]([O-])[CH]Oc1cccc(O)c1 + hydrogen atom ([H])	4.088
C-O	[O]C[N+](=O)[O-] + Oc1c[c]ccc1	4.391
C-O	O=[N+]([O-])COc1c[c]ccc1 + hydroxyl radical ([OH])	4.850
C-H	O=[N+]([O-])COc1c[c]cc(O)c1 + hydrogen atom ([H])	4.906
C-H	O=[N+]([O-])COc1[c]ccc(O)c1 + hydrogen atom ([H])	4.929
C-H	O=[N+]([O-])COc1cc[c]c(O)c1 + hydrogen atom ([H])	5.027
C-H	O=[N+]([O-])COc1[c]c(O)ccc1 + hydrogen atom ([H])	5.030